Geometry and vibrations of CC(=O)N[C@@H](C(C)=O)[C@](C)(CN)c1ccccc1/C=N\O, C15H21N3O3 (calculated, gas phase, Å, at the energy minimum):

42
CC(=O)N[C@@H](C(C)=O)[C@](C)(CN)c1ccccc1/C=N\O C15H21N3O3
C 3.641 0.739 -2.168
C 2.477 1.040 -1.259
O 2.551 1.904 -0.393
N 1.364 0.302 -1.474
C 0.186 0.409 -0.637
C -0.876 1.259 -1.343
C -0.369 2.530 -1.978
O -2.051 0.966 -1.370
C -0.292 -0.959 -0.080
C 0.925 -1.785 0.366
C -1.014 -1.787 -1.160
N -0.151 -2.015 -2.333
C -1.217 -0.673 1.116
C -2.599 -0.853 1.003
C -3.475 -0.567 2.042
C -2.989 -0.075 3.244
C -1.622 0.106 3.388
C -0.734 -0.188 2.350
C 0.704 -0.026 2.704
N 1.450 1.001 2.578
O 0.773 2.077 1.991
H 3.947 1.660 -2.659
H 4.474 0.396 -1.558
H 3.410 -0.014 -2.919
H 1.331 -0.403 -2.194
H 0.489 1.027 0.210
H 0.056 2.297 -2.955
H 0.420 2.980 -1.377
H -1.202 3.213 -2.108
H 1.454 -2.189 -0.495
H 0.594 -2.617 0.989
H 1.648 -1.197 0.923
H -1.887 -1.249 -1.512
H -1.352 -2.723 -0.705
H -0.731 -2.169 -3.146
H 0.396 -2.857 -2.216
H -3.020 -1.201 0.075
H -4.535 -0.720 1.901
H -3.659 0.164 4.057
H -1.221 0.482 4.319
H 1.205 -0.854 3.194
H 1.500 2.567 1.587

Vibrational wavenumbers, cm⁻¹: 25, 39, 45, 63, 72, 82, 87, 94, 115, 137, 147, 177, 182, 193, 206, 226, 262, 269, 286, 308, 314, 334, 351, 361, 392, 400, 428, 435, 457, 482, 519, 541, 564, 586, 604, 622, 639, 658, 712, 731, 749, 769, 798, 827, 859, 874, 885, 900, 906, 935, 953, 969, 975, 987, 1000, 1010, 1031, 1044, 1058, 1062, 1075, 1083, 1103, 1132, 1161, 1185, 1198, 1216, 1227, 1240, 1264, 1276, 1301, 1315, 1337, 1346, 1356, 1379, 1395, 1405, 1407, 1412, 1427, 1475, 1476, 1480, 1485, 1492, 1496, 1516, 1526, 1531, 1542, 1615, 1646, 1664, 1699, 1719, 1769, 3014, 3046, 3047, 3056, 3084, 3120, 3122, 3142, 3146, 3151, 3154, 3159, 3163, 3179, 3190, 3206, 3238, 3514, 3580, 3592, 3768
Zero-point energy: 920 kJ/mol
Entropy at 298.15 K (vibrations below 60 cm^-1 counted as 60): 641.1 J/(mol K)
Rotational constants (GHz): 0.446, 0.278, 0.233